Calculated positions (Å), relaxed molecules. Atoms in the order of the SMILES, hydrogens last

C=CC/C=C\N(C)Cc1ccc(N)cc1

Bonds of each atom but hydrogen, with their lengths:
C1: C2 1.34, H16 1.08, H17 1.08
C2: C1 1.34, C3 1.50, H18 1.09
C3: C2 1.50, C4 1.49, H19 1.10, H20 1.09
C4: C3 1.49, C5 1.34, H21 1.08
C5: C4 1.34, N6 1.40, H22 1.09
N6: C5 1.40, C7 1.45, C8 1.46
C7: N6 1.45, H23 1.10, H24 1.09, H25 1.09
C8: N6 1.46, C9 1.50, H26 1.10, H27 1.09
C9: C8 1.50, C10 1.40, C15 1.39
C10: C9 1.40, C11 1.39, H28 1.07
C11: C10 1.39, C12 1.39, H29 1.08
C12: C11 1.39, N13 1.39, C14 1.40
N13: C12 1.39, H30 1.01, H31 1.01
C14: C12 1.40, C15 1.39, H32 1.08
C15: C9 1.39, C14 1.39, H33 1.08

atom x y z
C1 3.28 -0.91 -2.09
C2 2.35 -0.06 -2.54
C3 0.90 -0.39 -2.76
C4 0.52 -1.82 -2.56
C5 -0.20 -2.31 -1.54
N6 -0.68 -1.59 -0.44
C7 -1.63 -2.32 0.37
C8 0.31 -0.90 0.38
C9 -0.25 0.32 1.06
C10 0.22 0.71 2.32
C11 -0.25 1.86 2.94
C12 -1.21 2.66 2.32
N13 -1.74 3.78 2.96
C14 -1.69 2.27 1.06
C15 -1.21 1.12 0.45
H16 3.02 -1.93 -1.84
H17 4.30 -0.59 -1.96
H18 2.64 0.96 -2.78
H19 0.29 0.25 -2.11
H20 0.64 -0.10 -3.78
H21 0.84 -2.53 -3.31
H22 -0.48 -3.36 -1.56
H23 -1.16 -3.16 0.91
H24 -2.43 -2.72 -0.25
H25 -2.07 -1.65 1.11
H26 0.72 -1.58 1.14
H27 1.15 -0.62 -0.26
H28 0.95 0.10 2.82
H29 0.12 2.13 3.92
H30 -1.11 4.20 3.63
H31 -2.11 4.48 2.34
H32 -2.44 2.88 0.57
H33 -1.60 0.83 -0.52

C=C/C=C(/CF)C(=O)OC(F)(F)F

Bonds of each atom but hydrogen, with their lengths:
C1: C2 1.34, H14 1.08, H15 1.08
C2: C1 1.34, C3 1.45, H16 1.08
C3: C2 1.45, C4 1.34, H17 1.08
C4: C3 1.34, C5 1.51, C7 1.47
C5: C4 1.51, F6 1.38, H18 1.09, H19 1.09
F6: C5 1.38
C7: C4 1.47, O8 1.20, O9 1.40
O8: C7 1.20
O9: C7 1.40, C10 1.37
C10: O9 1.37, F11 1.32, F12 1.32, F13 1.32
F11: C10 1.32
F12: C10 1.32
F13: C10 1.32

atom x y z
C1 -2.86 2.23 0.27
C2 -1.86 1.36 0.47
C3 -0.98 1.00 -0.62
C4 0.06 0.15 -0.60
C5 0.88 -0.11 -1.84
F6 0.39 0.63 -2.90
C7 0.47 -0.57 0.62
O8 -0.02 -0.54 1.71
O9 1.58 -1.37 0.31
C10 2.11 -2.14 1.31
F11 1.24 -3.03 1.76
F12 3.13 -2.79 0.78
F13 2.55 -1.42 2.32
H14 -3.53 2.51 1.07
H15 -3.03 2.68 -0.70
H16 -1.70 0.92 1.44
H17 -1.19 1.48 -1.57
H18 1.92 0.17 -1.69
H19 0.84 -1.16 -2.13

C=C[C@H](Br)OC(=O)COC(C)=O

Bonds of each atom but hydrogen, with their lengths:
C1: C2 1.34, H13 1.08, H14 1.08
C2: C1 1.34, C3 1.48, H15 1.08
C3: C2 1.48, Br4 1.97, O5 1.41, H16 1.08
Br4: C3 1.97
O5: C3 1.41, C6 1.36
C6: O5 1.36, O7 1.19, C8 1.52
O7: C6 1.19
C8: C6 1.52, O9 1.41, H17 1.09, H18 1.09
O9: C8 1.41, C10 1.36
C10: O9 1.36, C11 1.50, O12 1.20
C11: C10 1.50, H19 1.08, H20 1.09, H21 1.09
O12: C10 1.20

atom x y z
C1 -2.76 -2.32 -2.14
C2 -1.43 -2.35 -2.02
C3 -0.63 -1.11 -1.98
Br4 0.51 -1.01 -3.58
O5 0.20 -1.13 -0.84
C6 0.58 0.08 -0.36
O7 0.24 1.13 -0.81
C8 1.52 -0.13 0.81
O9 1.80 1.09 1.46
C10 0.75 1.59 2.17
C11 1.10 2.92 2.76
O12 -0.29 1.00 2.28
H13 -3.34 -3.23 -2.17
H14 -3.29 -1.38 -2.22
H15 -0.88 -3.28 -1.94
H16 -1.22 -0.20 -2.00
H17 2.47 -0.51 0.43
H18 1.08 -0.86 1.49
H19 0.27 3.27 3.36
H20 1.30 3.62 1.95
H21 2.00 2.83 3.36

CC(C)(C)c1ccc(OC(F)(F)F)o1

Bonds of each atom but hydrogen, with their lengths:
C1: C2 1.53, H15 1.09, H16 1.09, H17 1.09
C2: C1 1.53, C3 1.53, C4 1.53, C5 1.49
C3: C2 1.53, H18 1.09, H19 1.09, H20 1.09
C4: C2 1.53, H21 1.09, H22 1.10, H23 1.08
C5: C2 1.49, C6 1.35, O14 1.37
C6: C5 1.35, C7 1.44, H24 1.08
C7: C6 1.44, C8 1.35, H25 1.07
C8: C7 1.35, O9 1.37, O14 1.35
O9: C8 1.37, C10 1.36
C10: O9 1.36, F11 1.33, F12 1.33, F13 1.31
F11: C10 1.33
F12: C10 1.33
F13: C10 1.31
O14: C5 1.37, C8 1.35

atom x y z
C1 2.27 -1.39 -0.57
C2 1.30 -0.23 -0.78
C3 0.58 -0.39 -2.12
C4 2.08 1.09 -0.78
C5 0.30 -0.22 0.33
C6 0.09 -0.99 1.42
C7 -1.05 -0.45 2.11
C8 -1.43 0.60 1.36
O9 -2.41 1.54 1.52
C10 -3.64 1.18 1.07
F11 -3.61 0.79 -0.20
F12 -4.15 0.18 1.78
F13 -4.42 2.23 1.19
O14 -0.64 0.78 0.28
H15 1.74 -2.34 -0.57
H16 2.81 -1.29 0.37
H17 3.00 -1.41 -1.38
H18 0.04 -1.34 -2.16
H19 1.30 -0.38 -2.94
H20 -0.14 0.41 -2.28
H21 2.80 1.10 -1.60
H22 1.40 1.94 -0.92
H23 2.61 1.23 0.15
H24 0.68 -1.84 1.72
H25 -1.51 -0.79 3.02

C=CCCC(=O)C(=O)CCOC

Bonds of each atom but hydrogen, with their lengths:
C1: C2 1.32, H13 1.09, H14 1.08
C2: C1 1.32, C3 1.50, H15 1.09
C3: C2 1.50, C4 1.54, H16 1.09, H17 1.09
C4: C3 1.54, C5 1.49, H18 1.09, H19 1.09
C5: C4 1.49, O6 1.22, C7 1.53
O6: C5 1.22
C7: C5 1.53, O8 1.21, C9 1.50
O8: C7 1.21
C9: C7 1.50, C10 1.52, H20 1.09, H21 1.09
C10: C9 1.52, O11 1.41, H22 1.09, H23 1.10
O11: C10 1.41, C12 1.40
C12: O11 1.40, H24 1.10, H25 1.09, H26 1.09

atom x y z
C1 -2.13 -2.04 1.76
C2 -0.92 -1.86 1.26
C3 -0.41 -2.54 0.03
C4 -0.13 -1.55 -1.11
C5 1.02 -0.64 -0.83
O6 1.80 -0.76 0.10
C7 1.26 0.49 -1.84
O8 1.04 0.28 -3.01
C9 1.80 1.79 -1.32
C10 1.12 2.17 -0.01
O11 -0.25 1.85 -0.15
C12 -0.96 2.08 1.04
H13 -2.83 -2.73 1.30
H14 -2.46 -1.53 2.65
H15 -0.23 -1.17 1.75
H16 0.52 -3.07 0.25
H17 -1.14 -3.27 -0.31
H18 0.09 -2.07 -2.04
H19 -1.01 -0.93 -1.31
H20 2.87 1.69 -1.16
H21 1.63 2.54 -2.09
H22 1.55 1.61 0.82
H23 1.24 3.24 0.19
H24 -0.93 3.14 1.32
H25 -1.99 1.78 0.86
H26 -0.56 1.49 1.87

CO[C@H]1C[C@@H]1/C=C/C(C)C

Bonds of each atom but hydrogen, with their lengths:
C1: O2 1.42, H11 1.09, H12 1.09, H13 1.09
O2: C1 1.42, C3 1.39
C3: O2 1.39, C4 1.50, C5 1.49, H14 1.09
C4: C3 1.50, C5 1.51, H15 1.08, H16 1.08
C5: C3 1.49, C4 1.51, C6 1.48, H17 1.09
C6: C5 1.48, C7 1.34, H18 1.08
C7: C6 1.34, C8 1.49, H19 1.09
C8: C7 1.49, C9 1.53, C10 1.53, H20 1.09
C9: C8 1.53, H21 1.09, H22 1.10, H23 1.08
C10: C8 1.53, H24 1.09, H25 1.10, H26 1.09

atom x y z
C1 -2.28 0.06 -3.92
O2 -0.95 -0.12 -3.46
C3 -0.88 0.00 -2.08
C4 -1.23 -1.18 -1.23
C5 0.21 -0.75 -1.40
C6 0.97 -0.12 -0.30
C7 0.66 -0.17 1.00
C8 1.42 0.51 2.09
C9 1.94 -0.51 3.10
C10 0.54 1.55 2.79
H11 -2.95 -0.68 -3.48
H12 -2.26 -0.06 -5.00
H13 -2.64 1.06 -3.68
H14 -1.12 0.99 -1.70
H15 -1.71 -1.01 -0.28
H16 -1.53 -2.08 -1.75
H17 0.79 -1.37 -2.08
H18 1.85 0.44 -0.59
H19 -0.22 -0.74 1.31
H20 2.27 1.03 1.64
H21 2.49 -0.01 3.90
H22 1.10 -1.05 3.56
H23 2.59 -1.23 2.63
H24 1.08 2.05 3.59
H25 0.19 2.31 2.08
H26 -0.34 1.07 3.23

COc1ccc(C(C)=O)o1

Bonds of each atom but hydrogen, with their lengths:
C1: O2 1.42, H11 1.09, H12 1.09, H13 1.09
O2: C1 1.42, C3 1.32
C3: O2 1.32, C4 1.37, O10 1.34
C4: C3 1.37, C5 1.43, H14 1.07
C5: C4 1.43, C6 1.35, H15 1.08
C6: C5 1.35, C7 1.47, O10 1.38
C7: C6 1.47, C8 1.51, O9 1.21
C8: C7 1.51, H16 1.09, H17 1.09, H18 1.08
O9: C7 1.21
O10: C3 1.34, C6 1.38

atom x y z
C1 -1.05 2.09 2.39
O2 -0.04 1.69 1.47
C3 -0.37 0.63 0.75
C4 -1.48 -0.17 0.68
C5 -1.17 -1.14 -0.32
C6 0.07 -0.85 -0.78
C7 0.91 -1.49 -1.80
C8 2.27 -0.89 -2.04
O9 0.50 -2.46 -2.40
O10 0.58 0.25 -0.12
H11 -1.27 1.29 3.09
H12 -0.65 2.95 2.92
H13 -1.95 2.37 1.85
H14 -2.37 -0.09 1.27
H15 -1.79 -1.95 -0.67
H16 2.86 -0.90 -1.12
H17 2.17 0.15 -2.34
H18 2.77 -1.46 -2.81

CS(=O)(=O)[C@H](CN)CO

Bonds of each atom but hydrogen, with their lengths:
C1: S2 1.76, H10 1.08, H11 1.09, H12 1.09
S2: C1 1.76, O3 1.43, O4 1.44, C5 1.80
O3: S2 1.43
O4: S2 1.44
C5: S2 1.80, C6 1.53, C8 1.53, H13 1.09
C6: C5 1.53, N7 1.46, H14 1.10, H15 1.09
N7: C6 1.46, H16 1.01, H17 1.00
C8: C5 1.53, O9 1.40, H18 1.09, H19 1.10
O9: C8 1.40, H20 0.97

atom x y z
C1 -1.64 1.74 -0.56
S2 -0.94 0.22 -1.11
O3 -0.76 0.29 -2.53
O4 -1.74 -0.85 -0.57
C5 0.70 0.14 -0.38
C6 1.12 -1.33 -0.30
N7 0.47 -2.03 0.81
C8 0.83 0.85 0.97
O9 -0.14 0.47 1.91
H10 -1.72 1.71 0.52
H11 -1.02 2.56 -0.91
H12 -2.62 1.79 -1.03
H13 1.33 0.64 -1.11
H14 0.94 -1.81 -1.27
H15 2.20 -1.34 -0.13
H16 -0.48 -2.25 0.55
H17 0.95 -2.89 1.01
H18 0.73 1.93 0.83
H19 1.85 0.67 1.33
H20 -0.07 -0.50 1.96